**Bonds broken and formed (calculated, gas phase, 298.15 K, bond dissociation enthalpies in kcal/mol, from a machine-learned potential, ±0.5 kcal/mol)**

O=CN1CCC(S)CC1 + methane (C) -> methanethiol (CS) + O=CN1CCCCC1: ΔH 5.6 kcal/mol
  broken: S-C in O=CN1CCC(S)CC1 74.6, C-H in methane (C) 104.7
  formed: S-C in methanethiol (CS) 74.4, C-H in O=CN1CCCCC1 99.3